A distorted molecule: calculated positions (Å) and forces (eV/Å, ±0.009); atoms in the order of the SMILES, hydrogens last

# CC/C=C(/O)C[C@H]1CO1

Energy above the relaxed shape: 11.291 eV

Positions:
C1 -2.567 1.044 -0.595
C2 -2.077 -0.102 0.132
C3 -1.023 0.012 1.148
C4 -0.028 -0.404 1.209
O5 1.042 -0.241 2.154
C6 0.868 -1.370 -0.153
C7 1.956 -0.486 -0.566
C8 2.377 0.873 -0.929
O9 2.908 -0.177 0.084
H10 -3.404 1.075 -1.410
H11 -2.974 1.918 -0.195
H12 -1.590 1.555 -1.289
H13 -1.860 -0.812 -0.774
H14 -3.077 -0.547 0.470
H15 -1.333 0.498 1.939
H16 1.897 -0.101 1.870
H17 0.188 -1.546 -0.896
H18 1.124 -2.078 0.387
H19 2.355 -1.304 -1.469
H20 1.711 1.646 -0.119
H21 2.939 1.223 -1.508

Forces:
C1 1.905 4.796 -5.825
C2 -2.929 -4.231 -2.473
C3 -24.950 8.973 -3.391
C4 31.363 -12.775 -2.083
O5 -5.429 -0.369 2.001
C6 -4.812 10.112 0.651
C7 -4.812 -7.313 -10.719
C8 -11.863 -3.103 14.062
O9 8.627 4.753 6.291
H10 1.490 -1.880 1.036
H11 0.030 1.315 2.304
H12 -2.565 -1.319 1.831
H13 0.340 0.725 2.030
H14 1.586 0.023 0.612
H15 -1.727 3.061 4.077
H16 2.267 0.283 -1.989
H17 -1.390 -0.657 -1.812
H18 2.840 -6.790 4.455
H19 -0.631 1.766 0.774
H20 2.274 -1.805 -2.942
H21 8.385 4.435 -8.886